Calculated reaction enthalpies from bond strengths (gas phase, 298.15 K, bond dissociation enthalpies in kJ/mol, from a machine-learned potential, ±2 kJ/mol):

C=COCC(=C)CN + hydrogen sulfide, S -> C=COCS + C=CCN
Broken: C-C in C=COCC(=C)CN 405, S-H in hydrogen sulfide, S 380
Formed: C-S in C=COCS 303, C-H in C=CCN 451
ΔH = 785 - 754 = 31 kJ/mol

C=COCC(=C)COC + hydrogen chloride, Cl -> vinyl chloride, C=CCl + C=C(CO)COC
Broken: C-O in C=COCC(=C)COC 421, Cl-H in hydrogen chloride, Cl 431
Formed: C-Cl in vinyl chloride, C=CCl 396, O-H in C=C(CO)COC 442
ΔH = 852 - 838 = 14 kJ/mol

C=COCC(=C)Cl + hydrogen, [H][H] -> ethylene, C=C + C=C(Cl)CO
Broken: C-O in C=COCC(=C)Cl 420, H-H in hydrogen, [H][H] 435
Formed: C-H in ethylene, C=C 462, O-H in C=C(Cl)CO 441
ΔH = 855 - 903 = -48 kJ/mol

C=COCC(=C)F + hydrogen peroxide, OO -> C=COCO + C=C(O)F
Broken: C-C in C=COCC(=C)F 427, O-O in hydrogen peroxide, OO 210
Formed: C-O in C=COCO 410, C-O in C=C(O)F 483
ΔH = 637 - 893 = -256 kJ/mol